Relaxed molecules: calculated positions (Å); atoms in no particular order

| atom | x (Å) | y (Å) | z (Å) |
| --- | --- | --- | --- |
| C1 | -1.869 | 0.305 | 2.639 |
| C2 | -1.249 | 1.244 | 0.116 |
| H3 | 3.102 | -2.666 | -2.079 |
| H4 | -0.851 | 2.818 | -1.294 |
| C5 | 2.282 | -0.882 | -0.163 |
| N6 | -2.202 | -0.191 | 3.980 |
| C7 | 2.034 | -0.828 | -1.667 |
| H8 | 0.452 | -0.267 | -3.035 |
| H9 | 1.984 | -2.193 | -3.359 |
| H10 | -3.366 | -0.900 | 1.707 |
| H11 | 3.257 | -1.320 | 0.052 |
| C12 | -0.862 | 1.731 | -1.258 |
| C13 | 0.542 | 1.236 | -1.573 |
| H14 | 1.525 | -1.499 | 0.325 |
| C15 | 2.129 | -2.220 | -2.278 |
| C16 | -2.583 | -0.175 | 1.554 |
| C17 | -0.855 | 1.241 | 2.504 |
| H18 | -2.811 | -0.058 | -0.570 |
| H19 | -0.326 | 1.586 | 3.378 |
| C20 | 0.669 | -0.219 | -1.962 |
| H21 | -1.566 | 1.348 | -1.997 |
| O22 | -1.565 | 0.254 | 4.923 |
| H23 | 2.790 | -0.185 | -2.120 |
| C24 | -2.262 | 0.303 | 0.290 |
| C25 | -0.549 | 1.705 | 1.234 |
| H26 | 0.245 | 2.429 | 1.102 |
| O27 | -3.097 | -1.019 | 4.072 |
| H28 | 2.254 | 0.111 | 0.282 |
| H29 | 1.368 | -2.878 | -1.854 |
| O30 | 1.495 | 1.977 | -1.489 |
| H31 | -0.120 | -0.792 | -1.465 |

Bonds of each atom but hydrogen, with their lengths:
C1: N6 1.468, C16 1.385, C17 1.387
C2: C12 1.508, C24 1.394, C25 1.397
C5: C7 1.525, H11 1.090, H14 1.092, H28 1.089
N6: C1 1.468, O22 1.222, O27 1.223
C7: C5 1.525, C15 1.523, C20 1.524, H23 1.091
C12: C2 1.508, H4 1.088, C13 1.522, H21 1.090
C13: C12 1.522, C20 1.511, O30 1.210
C15: H3 1.089, C7 1.523, H9 1.091, H29 1.092
C16: C1 1.385, H10 1.078, C24 1.389
C17: C1 1.387, H19 1.078, C25 1.386
C20: C7 1.524, H8 1.096, C13 1.511, H31 1.094
O22: N6 1.222
C24: C2 1.394, C16 1.389, H18 1.082
C25: C2 1.397, C17 1.386, H26 1.083
O27: N6 1.223
O30: C13 1.210

Double bonds: N6=O22, C13=O30
Aromatic bonds: C1:C16, C1:C17, C2:C24, C2:C25, C16:C24, C17:C25

SMILES: CC(C)CC(=O)Cc1ccc([N+](=O)[O-])cc1

Atoms in the order of the SMILES: C15, C7, C5, C20, C13, O30, C12, C2, C24, C16, C1, N6, O22, O27, C17, C25


| atom | x (Å) | y (Å) | z (Å) |
| --- | --- | --- | --- |
| S1 | 0.879 | 1.888 | -0.354 |
| H2 | -1.068 | -1.007 | 3.050 |
| H3 | 1.532 | 2.326 | -2.532 |
| H4 | 1.892 | 0.625 | -2.108 |
| H5 | -1.413 | -2.916 | 1.435 |
| C6 | -0.779 | -0.942 | 2.012 |
| H7 | 0.216 | 1.109 | -2.505 |
| C8 | -0.963 | -1.987 | 1.117 |
| C9 | -0.552 | -1.823 | -0.200 |
| C10 | 0.175 | 0.307 | 0.190 |
| F11 | 0.022 | 1.238 | 2.348 |
| C12 | -0.196 | 0.211 | 1.528 |
| H13 | -0.674 | -2.620 | -0.921 |
| N14 | 0.004 | -0.699 | -0.658 |
| C15 | 1.155 | 1.422 | -2.059 |
| O16 | -0.232 | 2.868 | -0.342 |

Bonds of each atom but hydrogen, with their lengths:
S1: C10 1.814, C15 1.789, O16 1.482
C6: H2 1.079, C8 1.388, C12 1.380
C8: H5 1.080, C6 1.388, C9 1.389
C9: C8 1.389, H13 1.082, N14 1.335
C10: S1 1.814, C12 1.392, N14 1.327
F11: C12 1.332
C12: C6 1.380, C10 1.392, F11 1.332
N14: C9 1.335, C10 1.327
C15: S1 1.789, H3 1.088, H4 1.087, H7 1.086
O16: S1 1.482

Double bond: S1=O16
Aromatic bonds: C6:C8, C6:C12, C8:C9, C9:N14, C10:C12, C10:N14

SMILES: C[S@@](=O)c1ncccc1F

Atoms in the order of the SMILES: C15, S1, O16, C10, N14, C9, C8, C6, C12, F11


| atom | x (Å) | y (Å) | z (Å) |
| --- | --- | --- | --- |
| H1 | -1.185 | -0.507 | -2.747 |
| H2 | -1.385 | -0.559 | -0.300 |
| H3 | -0.152 | 0.790 | -3.536 |
| H4 | -0.079 | -2.104 | 1.977 |
| O5 | 0.692 | -0.142 | -1.821 |
| H6 | -1.918 | 1.114 | -0.092 |
| O7 | 1.406 | -0.677 | 2.501 |
| H8 | 1.594 | -2.413 | 1.279 |
| C9 | -1.041 | 0.467 | -0.150 |
| C10 | -0.300 | 0.519 | 1.179 |
| Br11 | 0.168 | 2.373 | 1.616 |
| C12 | -0.416 | 0.247 | -2.638 |
| H13 | 0.228 | 1.856 | -1.301 |
| H14 | 1.725 | -0.031 | 0.508 |
| H15 | -0.949 | 0.212 | 1.995 |
| C16 | -0.206 | 0.863 | -1.331 |
| C17 | 0.946 | -0.309 | 1.206 |
| C18 | 0.873 | -1.699 | 1.654 |

Bonds of each atom but hydrogen, with their lengths:
O5: C12 1.431, C16 1.434
O7: C17 1.423, C18 1.430
C9: H2 1.092, H6 1.091, C10 1.523, C16 1.500
C10: C9 1.523, Br11 1.961, H15 1.087, C17 1.496
Br11: C10 1.961
C12: H1 1.082, H3 1.082, O5 1.431, C16 1.460
C16: O5 1.434, C9 1.500, C12 1.460, H13 1.084
C17: O7 1.423, C10 1.496, H14 1.082, C18 1.462
C18: H4 1.084, O7 1.430, H8 1.082, C17 1.462

C10 [C@@H]: H15, C9, C17 clockwise seen from Br11

SMILES: Br[C@@H](C[C@@H]1CO1)[C@@H]1CO1

Atoms in the order of the SMILES: Br11, C10, C9, C16, C12, O5, C17, C18, O7


| atom | x (Å) | y (Å) | z (Å) |
| --- | --- | --- | --- |
| F1 | 2.083 | 0.009 | -1.772 |
| C2 | 0.058 | -0.681 | 0.499 |
| N3 | -1.306 | -0.593 | 0.696 |
| C4 | 1.972 | 0.433 | -0.448 |
| H5 | -0.006 | 1.144 | -0.383 |
| O6 | 0.677 | -1.669 | 0.836 |
| H7 | -2.551 | 0.008 | -0.750 |
| N8 | 0.629 | 0.451 | -0.025 |
| N9 | -2.041 | 0.400 | 0.031 |
| H10 | -2.696 | 0.813 | 0.678 |
| H11 | 2.390 | 1.434 | -0.410 |
| H12 | 2.527 | -0.266 | 0.166 |
| H13 | -1.736 | -1.484 | 0.883 |

Bonds of each atom but hydrogen, with their lengths:
F1: C4 1.395
C2: N3 1.381, O6 1.214, N8 1.372
N3: C2 1.381, N9 1.403, H13 1.007
C4: F1 1.395, N8 1.408, H11 1.085, H12 1.083
O6: C2 1.214
N8: C2 1.372, C4 1.408, H5 1.006
N9: N3 1.403, H7 1.012, H10 1.009

Double bond: C2=O6

SMILES: NNC(=O)NCF

Atoms in the order of the SMILES: N9, N3, C2, O6, N8, C4, F1


| atom | x (Å) | y (Å) | z (Å) |
| --- | --- | --- | --- |
| H1 | 2.853 | -1.905 | -0.122 |
| H2 | 1.641 | -0.433 | -2.032 |
| H3 | -4.564 | -1.085 | 0.006 |
| C4 | -3.897 | -0.866 | 0.838 |
| H5 | -4.240 | 0.060 | 1.302 |
| F6 | 0.656 | 2.666 | -0.383 |
| F7 | 1.349 | 1.672 | 1.401 |
| C8 | 0.189 | -0.416 | -0.478 |
| C9 | -2.183 | -0.256 | -0.908 |
| H10 | -0.665 | 0.256 | -2.329 |
| C11 | -2.476 | -0.729 | 0.371 |
| O12 | 4.458 | 0.333 | 0.609 |
| H13 | 2.791 | 1.581 | -1.525 |
| H14 | -3.993 | -1.661 | 1.575 |
| C15 | 1.735 | 2.144 | 0.214 |
| C16 | 2.380 | 1.093 | -0.644 |
| C17 | -1.412 | -1.050 | 1.213 |
| C18 | -0.095 | -0.894 | 0.798 |
| N19 | 2.643 | -0.925 | -0.214 |
| H20 | -1.616 | -1.427 | 2.207 |
| C21 | -0.869 | -0.107 | -1.330 |
| H22 | -2.992 | -0.008 | -1.583 |
| C23 | 1.597 | -0.226 | -0.962 |
| C24 | 3.405 | 0.175 | 0.062 |
| F25 | 2.589 | 3.146 | 0.441 |
| H26 | 0.715 | -1.138 | 1.471 |

Bonds of each atom but hydrogen, with their lengths:
C4: H3 1.089, H5 1.091, C11 1.502, H14 1.088
F6: C15 1.339
F7: C15 1.334
C8: C18 1.392, C21 1.393, C23 1.501
C9: C11 1.395, C21 1.388, H22 1.082
C11: C4 1.502, C9 1.395, C17 1.394
O12: C24 1.197
C15: F6 1.339, F7 1.334, C16 1.502, F25 1.336
C16: H13 1.088, C15 1.502, C23 1.567, C24 1.547
C17: C11 1.394, C18 1.390, H20 1.082
C18: C8 1.392, C17 1.390, H26 1.081
N19: H1 1.006, C23 1.464, C24 1.366
C21: C8 1.393, C9 1.388, H10 1.082
C23: H2 1.091, C8 1.501, C16 1.567, N19 1.464
C24: O12 1.197, C16 1.547, N19 1.366
F25: C15 1.336

Double bond: O12=C24
Aromatic bonds: C8:C18, C8:C21, C9:C11, C9:C21, C11:C17, C17:C18

SMILES: Cc1ccc([C@@H]2NC(=O)[C@@H]2C(F)(F)F)cc1

Atoms in the order of the SMILES: C4, C11, C9, C21, C8, C23, N19, C24, O12, C16, C15, F25, F7, F6, C18, C17


| atom | x (Å) | y (Å) | z (Å) |
| --- | --- | --- | --- |
| C1 | -2.719 | -0.392 | 0.141 |
| C2 | -0.463 | 0.304 | 0.562 |
| C3 | 1.280 | 0.615 | -1.743 |
| H4 | -3.442 | -1.173 | -0.053 |
| H5 | 0.546 | 1.871 | -3.479 |
| C6 | -2.316 | 1.824 | 0.430 |
| H7 | -0.293 | 2.438 | 0.797 |
| H8 | 2.804 | -0.018 | -0.465 |
| H9 | -1.069 | -1.752 | 0.256 |
| H10 | 1.456 | 0.893 | 1.259 |
| C11 | 0.892 | 1.290 | -2.661 |
| H12 | 2.312 | -1.229 | 1.917 |
| C13 | 1.338 | -1.267 | 1.429 |
| O14 | 1.383 | -2.265 | 0.397 |
| H15 | 0.582 | -1.571 | 2.146 |
| C16 | -0.957 | 1.603 | 0.616 |
| C17 | 1.012 | 0.052 | 0.729 |
| H18 | -2.714 | 2.830 | 0.475 |
| O19 | 1.634 | -2.315 | -1.829 |
| C20 | 1.731 | -0.181 | -0.617 |
| N21 | -3.199 | 0.852 | 0.194 |
| C22 | -1.378 | -0.717 | 0.317 |
| C23 | 1.579 | -1.691 | -0.817 |

Bonds of each atom but hydrogen, with their lengths:
C1: H4 1.082, N21 1.334, C22 1.391
C2: C16 1.391, C17 1.506, C22 1.393
C3: C11 1.204, C20 1.451
C6: C16 1.389, H18 1.083, N21 1.334
C11: C3 1.204, H5 1.061
C13: H12 1.090, O14 1.436, H15 1.085, C17 1.528
O14: C13 1.436, C23 1.357
C16: C2 1.391, C6 1.389, H7 1.082
C17: C2 1.506, H10 1.089, C13 1.528, C20 1.544
O19: C23 1.190
C20: C3 1.451, H8 1.096, C17 1.544, C23 1.531
N21: C1 1.334, C6 1.334
C22: C1 1.391, C2 1.393, H9 1.082
C23: O14 1.357, O19 1.190, C20 1.531

Double bond: O19=C23
Triple bond: C3#C11
Aromatic bonds: C1:N21, C1:C22, C2:C16, C2:C22, C6:C16, C6:N21

SMILES: C#C[C@@H]1C(=O)OC[C@@H]1c1ccncc1

Atoms in the order of the SMILES: C11, C3, C20, C23, O19, O14, C13, C17, C2, C16, C6, N21, C1, C22